Bonds broken and formed, calculated (gas phase, 298.15 K, bond dissociation enthalpies in kcal/mol, ±0.5 kcal/mol):

C#CCC(C)CSC + ClCl (chlorine) → CCl (chloromethane) + C#CCC(Cl)CSC
Broken: C-C in C#CCC(C)CSC 88.8, Cl-Cl in ClCl (chlorine) 57.8
Formed: C-Cl in CCl (chloromethane) 83.6, C-Cl in C#CCC(Cl)CSC 83.8
ΔH = 146.6 - 167.4 = -20.8 kcal/mol

NCCC=NC[N+](=O)[O-] + F (hydrogen fluoride) → NCCF + C=NC[N+](=O)[O-]
Broken: C-C in NCCC=NC[N+](=O)[O-] 94.3, F-H in F (hydrogen fluoride) 136.3
Formed: C-F in NCCF 113.9, C-H in C=NC[N+](=O)[O-] 98.4
ΔH = 230.6 - 212.3 = 18.3 kcal/mol

C=CCC1CNC1=O + OO (hydrogen peroxide) → O=C1NCC1CO + C=CO (vinyl alcohol)
Broken: C-C in C=CCC1CNC1=O 100.3, O-O in OO (hydrogen peroxide) 50.1
Formed: C-O in O=C1NCC1CO 94.9, C-O in C=CO (vinyl alcohol) 109.7
ΔH = 150.4 - 204.6 = -54.2 kcal/mol

COCC(C)(C)F + Br (hydrogen bromide) → COCC(C)(C)Br + F (hydrogen fluoride)
Broken: C-F in COCC(C)(C)F 116.6, Br-H in Br (hydrogen bromide) 87.2
Formed: C-Br in COCC(C)(C)Br 71.8, F-H in F (hydrogen fluoride) 136.3
ΔH = 203.8 - 208.1 = -4.3 kcal/mol